Computed enthalpies of isomers (gas phase, 298.15 K):

C9H17NO2 (±2 kJ/mol):

isomer: relative enthalpy (kJ/mol)
CCCC(=O)O/N=C/C(C)(C)C: 97.6
C[C@@H](CCN)OC(=O)CC1CC1: 39.3
C=CCCC(=O)O[C@@H](C)CCN: 15.4
C=CCC[C@@H](C)OC(=O)CCN: 13.9
C=C(C)CC(=O)O[C@@H](C)CCN: 0.0

C10H18O (±0.9 kJ/mol):

O[C@H]1CC[C@@H](C2CCC2)CC1: 1.9
O[C@H]1CC[C@H](C2CCC2)CC1: 0.0

C7H4N8O2 (±3 kJ/mol):

O=C(Nc1n[nH]c2cnncc12)c1nnon1: 113.5
O=C(Nc1cc2nonc2nn1)n1cncn1: 85.3
N#Cc1nnccc1NC(=O)Nc1nnno1: 0.0

C12H18N2O4S2 (±4 kJ/mol):

CC(C)(C)[C@@]1(S(=O)(=O)c2ncccn2)O[C@@H](O)CCS1: 210.6
COC(=O)c1c(CS[C@@H]2COCSC2)cnn1CCO: 202.0
COC(=O)[C@@](C=O)(NC(C)C)Sc1cc(CCO)sn1: 184.3
C[C@@H]1CC[C@@H](S(=O)(=O)c2cccc(S(N)(=O)=O)c2)NC1: 146.9
O=C(O)C1(NS(=O)(=O)c2cncs2)CCCCCCC1: 118.7
NC(=O)[C@@H]1C[C@@]23SCCC[C@@H]2NCO[C@]3(C(=O)O)CS1: 0.0

C12H12ClN4O4PS (±1.4 kJ/mol):

CO/C(=N\c1cc(Cl)sn1)c1c([N+](=O)[O-])ccnc1OP(C)C: 34.5
CO/C(=N/c1cc(Cl)sn1)c1c([N+](=O)[O-])ccnc1OP(C)C: 0.0

C9H12N6O2S (±3 kJ/mol):

CC(C)c1cc(N(C)c2nnns2)[nH]c1[N+](=O)[O-]: 324.8
Nc1c(NO)sc(NC(=O)Nc2cc[nH]c2)c1N: 64.3
CS(=O)(=O)c1nc(N)c2c(n1)C[C@@H](C#N)[C@H]2NN: 36.1
CC(C)(C)N(C(=O)Nc1ncon1)c1ncsn1: 0.0

C8H18ClNSi (±0.9 kJ/mol):

CN(/C=C\[Si](C)(C)C)CCCl: 22.3
CN(/C=C/[Si](C)(C)C)CCCl: 0.0

C12H16N2O3S (±1.2 kJ/mol):

COC(=O)c1cnc(S[C@H]2C[C@](C)(OC)C2)cn1: 3.6
COC(=O)c1cnc(S[C@H]2C[C@@](C)(OC)C2)cn1: 0.0